## Computed proton affinities (isolated molecules, 298.15 K, machine-learned potential, ±0.02 eV)

### CC(=O)c1cc(C#N)ccn1

ion formed: atom; proton affinity (eV)
CC(=O)c1cc(C#N)cc[nH+]1: N; 9.163
CC(=[OH+])c1cc(C#N)ccn1: O; 8.656
CC(=O)c1cc(C#[NH+])ccn1: N; 8.020

### CC(=O)c1cc(C(C)(C)C)ccn1

CC(=O)c1cc(C(C)(C)C)cc[nH+]1: N; 9.890
CC(=[OH+])c1cc(C(C)(C)C)ccn1: O; 9.241

### CC(=O)c1cc(C)ccn1

CC(=O)c1cc(C)cc[nH+]1: N; 9.795
CC(=[OH+])c1cc(C)ccn1: O; 9.163

### CC(=O)c1cc(CN)ccn1

CC(=O)c1cc(CN)cc[nH+]1: N; 9.905
CC(=[OH+])c1cc(CN)ccn1: O; 9.277
CC(=O)c1cc(C[NH3+])ccn1: N; 9.234

### CC(=O)c1cc(CO)ccn1

CC(=O)c1cc(CO)cc[nH+]1: N; 9.843
CC(=[OH+])c1cc(CO)ccn1: O; 9.232
CC(=O)c1cc(C[OH2+])ccn1: O; 7.892

### CC(=O)c1cc(Cl)ccn1

CC(=O)c1cc(Cl)cc[nH+]1: N; 9.501
CC(=[OH+])c1cc(Cl)ccn1: O; 8.906

### CC(=O)c1cc(N(C)C)ccn1

CC(=O)c1cc(N(C)C)cc[nH+]1: N; 10.338
CC(=[OH+])c1cc(N(C)C)ccn1: O; 9.472
CC(=O)c1cc([NH+](C)C)ccn1: N; 9.278

### CC(=O)c1cc(N)ccn1

CC(=O)c1cc(N)cc[nH+]1: N; 10.113
CC(=[OH+])c1cc(N)ccn1: O; 9.307
CC(=O)c1cc([NH3+])ccn1: N; 8.613